Relaxed molecules, computed positions (Å). Atoms in the order of the SMILES, hydrogens last

atom x y z
N1 1.224 -0.200 -0.002
C2 0.103 0.373 0.174
C3 -1.201 0.095 -0.525
C4 -1.192 -1.154 -1.358
C5 -2.084 -1.231 -2.561
C6 -0.596 -1.113 -2.740
O7 -0.055 1.365 1.065
C8 1.114 1.909 1.691
C9 1.485 1.203 2.991
N10 1.784 -0.108 2.863
O11 1.513 1.811 4.045
H12 1.136 -0.894 -0.738
H13 -1.980 0.056 0.237
H14 -1.430 0.963 -1.149
H15 -1.058 -2.075 -0.806
H16 -2.687 -0.364 -2.788
H17 -2.547 -2.178 -2.788
H18 -0.061 -1.981 -3.094
H19 -0.206 -0.166 -3.082
H20 0.857 2.931 1.946
H21 1.948 1.877 0.993
H22 1.855 -0.513 1.942
H23 2.077 -0.606 3.683

Bonds of each atom but hydrogen, with their lengths:
N1: C2 1.271, H12 1.015
C2: N1 1.271, C3 1.505, O7 1.343
C3: C2 1.505, C4 1.501, H13 1.090, H14 1.093
C4: C3 1.501, C5 1.500, C6 1.506, H15 1.082
C5: C4 1.500, C6 1.503, H16 1.080, H17 1.078
C6: C4 1.506, C5 1.503, H18 1.079, H19 1.080
O7: C2 1.343, C8 1.433
C8: O7 1.433, C9 1.525, H20 1.084, H21 1.088
C9: C8 1.525, N10 1.351, O11 1.217
N10: C9 1.351, H22 1.009, H23 1.003
O11: C9 1.217

Double bonds: N1=C2, C9=O11

SMILES: N=C(CC1CC1)OCC(N)=O

atom x y z
C1 2.586 2.098 -1.185
C2 2.338 1.027 -0.417
C3 0.983 0.527 -0.307
C4 0.508 -0.498 0.436
C5 -0.906 -0.896 0.377
O6 -1.360 -1.807 1.041
C7 -1.861 -0.113 -0.523
O8 -2.097 1.060 -0.382
O9 -2.415 -0.909 -1.429
C10 -3.397 -0.272 -2.263
S11 1.499 -1.614 1.447
C12 0.911 -0.999 3.033
O13 2.922 -1.212 1.355
H14 3.585 2.493 -1.292
H15 1.789 2.599 -1.720
H16 3.122 0.522 0.125
H17 0.250 1.068 -0.898
H18 -2.965 0.590 -2.762
H19 -3.697 -1.026 -2.980
H20 -4.241 0.047 -1.658
H21 -0.161 -1.160 3.106
H22 1.173 0.053 3.108
H23 1.436 -1.578 3.789

Bonds of each atom but hydrogen, with their lengths:
C1: C2 1.341, H14 1.080, H15 1.083
C2: C1 1.341, C3 1.448, H16 1.079
C3: C2 1.448, C4 1.352, H17 1.086
C4: C3 1.352, C5 1.470, S11 1.803
C5: C4 1.470, O6 1.215, C7 1.528
O6: C5 1.215
C7: C5 1.528, O8 1.205, O9 1.327
O8: C7 1.205
O9: C7 1.327, C10 1.437
C10: O9 1.437, H18 1.086, H19 1.083, H20 1.086
S11: C4 1.803, C12 1.800, O13 1.482
C12: S11 1.800, H21 1.086, H22 1.087, H23 1.087
O13: S11 1.482

Double bonds: C1=C2, C3=C4, C5=O6, C7=O8, S11=O13

C3=C4 Z: C2 and S11 on the same side

SMILES: C=C/C=C(/C(=O)C(=O)OC)[S@](C)=O